Computed geometry (isolated molecules, Å, at the energy minimum):

44
C13H21BN4O5
H 1.448 -0.187 3.284
N -4.273 -3.424 -2.066
N -2.112 1.555 -0.231
H 5.236 1.624 3.246
N 0.028 1.430 0.780
H 5.341 2.824 -0.569
C -4.457 -1.976 -2.045
H -2.240 -2.688 -4.278
H -3.438 -3.639 -1.534
C -0.967 0.960 -0.073
C 4.287 2.106 2.989
N -0.834 -0.168 -0.815
O 3.831 0.994 -0.687
O 5.045 2.709 0.338
C -3.292 -2.495 -4.082
H -3.754 -2.169 -5.012
H -5.455 -1.742 -2.424
C 2.071 1.498 2.066
H 2.393 1.145 5.447
C -2.009 -0.292 -1.514
H 3.163 0.320 -0.504
H 0.740 1.351 3.778
C 1.654 0.877 3.421
B 4.160 1.677 0.439
H -0.215 2.270 1.278
H 3.776 0.240 2.017
C 3.585 1.310 1.877
C -2.795 0.765 -1.151
O 3.491 2.247 4.162
H 4.499 3.119 2.658
C -3.409 -1.415 -3.007
H -3.450 -4.644 -3.576
C -4.018 -3.723 -3.479
C 2.785 1.058 4.436
H 1.850 2.568 2.091
H -4.978 -3.870 -3.974
H 3.468 0.201 4.413
H -4.366 -1.574 -1.039
O 1.571 -0.179 0.402
O -2.131 -1.336 -2.353
C 1.230 0.846 0.996
H -3.653 -0.428 -3.404
H -0.014 -0.752 -0.832
H -3.791 1.010 -1.469

Structure: O=C(Nc1ncc(O[C@H]2CCNC2)[nH]1)[C@H]1CCOC[C@@H]1B(O)O

44
C13H21BN4O5
H 4.114 3.978 -0.182
C -2.713 -2.519 -1.032
C 1.789 1.420 1.038
C -1.032 -3.234 -2.763
H -2.993 -1.644 -1.630
N 1.189 0.565 0.148
O -3.335 -3.973 -2.906
O 2.423 2.498 0.540
H 3.434 6.408 1.421
H -1.213 -2.369 -3.400
H -3.326 -4.592 -0.945
O -4.111 -1.512 0.913
N 1.675 5.305 1.227
C 2.998 3.353 1.541
H 4.810 4.524 1.341
C -1.988 -4.350 -3.135
H -1.916 -4.593 -4.192
H -0.427 -2.156 1.004
H 0.999 3.667 2.389
C 3.875 4.364 0.806
H -1.763 -5.256 -2.556
C 1.911 4.220 2.176
H -4.558 -1.046 0.206
C -0.363 -1.624 -0.976
N 0.846 -0.280 2.175
H 2.289 4.643 3.111
H -4.619 -3.486 -1.442
B -3.076 -2.290 0.490
O 0.000 -0.816 -1.822
O -2.365 -2.965 1.442
C 3.019 5.654 0.751
H 1.880 1.287 3.239
N -0.047 -1.496 0.342
H -0.003 -3.556 -2.933
C 0.646 -0.428 0.898
C 1.576 0.901 2.284
H -0.930 -3.655 -0.653
H 1.148 4.923 0.450
C -1.225 -2.828 -1.306
H 1.115 0.622 -0.856
H -2.689 -2.786 2.329
H 3.546 2.732 2.252
C -3.555 -3.698 -1.542
H 2.966 6.088 -0.244

Structure: O=C(Nc1ncc(O[C@H]2CCNC2)[nH]1)[C@@H]1CCOC[C@H]1B(O)O

24
C7H15NO
H -0.972 1.435 -0.312
O -2.249 -0.370 1.261
H 0.989 -0.249 1.278
H -1.098 1.789 2.174
H 1.855 -0.943 -0.555
C -0.304 0.614 -2.559
C 0.039 0.273 1.151
H 0.773 1.736 -0.258
C -0.126 1.308 2.257
C -1.098 -0.743 1.199
H -0.206 -0.104 -3.372
H 2.208 0.398 -1.661
H 0.279 1.511 -2.821
H 0.651 2.068 2.187
H -0.041 -2.435 1.964
H -0.060 0.846 3.241
H -1.615 -2.818 1.214
C 0.001 0.949 -0.217
N 0.145 0.008 -1.318
C 1.520 -0.438 -1.459
C -0.726 -2.198 1.149
H 1.588 -1.145 -2.284
H -1.351 0.895 -2.471
H -0.203 -2.388 0.211

Structure: CC(=O)[C@H](C)CN(C)C

23
C8H12O3
C 2.080 -1.484 -0.777
O 0.210 1.133 2.158
H 1.034 -2.364 -2.500
H 1.242 -0.603 -2.681
C -0.427 0.182 -0.695
H -2.592 1.959 1.342
O -0.418 3.281 2.123
H -2.523 0.213 -0.410
C -1.667 1.782 0.792
H -0.967 -1.831 -1.145
H 2.867 -2.232 -0.816
C 0.882 -1.774 0.153
H 0.331 3.325 2.731
H 0.732 -2.840 0.313
H -1.630 -0.372 0.982
H 0.843 -1.251 1.107
C 1.103 -1.415 -1.972
H -1.601 2.541 0.016
C -1.634 0.389 0.201
C -0.061 -1.248 -0.977
O 0.206 1.123 -1.123
C -0.525 1.994 1.746
H 2.516 -0.510 -0.570

Structure: O=C(O)CCC(=O)C1CCC1

25
C6H14O3SSi
C -0.694 -1.226 -1.016
C 1.779 0.303 0.790
H 0.248 -0.878 -1.444
H -3.847 -0.814 -0.098
H -0.894 1.624 1.806
C -1.886 1.581 -1.240
H 2.973 -2.046 -0.598
C 3.961 -0.035 0.081
C -0.465 0.750 1.316
Si -1.568 0.141 -0.100
H -0.945 1.998 -1.601
S 3.775 -1.212 -1.267
H -2.974 -1.298 1.353
H -2.434 2.378 -0.734
H -2.470 1.272 -2.108
O 2.859 0.859 0.227
O 0.816 1.210 0.804
H 4.134 -0.564 1.012
H -0.470 -2.064 -0.356
H -3.655 0.326 1.229
H -0.294 -0.018 2.070
C -3.155 -0.467 0.671
H 4.806 0.597 -0.167
H -1.316 -1.590 -1.836
O 1.716 -0.827 1.206

Structure: C[Si](C)(C)COC(=O)OCS

29
C8H18O2Si
Si -1.389 1.634 -0.600
H 0.843 -4.188 1.420
H -1.775 -0.386 -1.959
C -2.764 1.340 0.632
H -2.724 0.968 -2.587
H -0.475 3.662 -1.702
H -2.209 3.827 -1.430
H -0.060 -1.961 0.649
H 2.499 0.297 1.089
C 1.854 -0.577 1.057
H -2.606 1.920 1.542
C -1.757 0.684 -2.168
C 2.375 -3.075 0.872
O -0.432 -1.098 0.412
O 0.982 -3.395 0.901
H 2.776 -3.073 1.889
H 2.153 -1.722 -0.766
H 3.606 -1.506 0.189
H 1.711 -0.908 2.091
H -2.798 0.285 0.905
C 2.536 -1.704 0.255
H -3.733 1.619 0.216
H 2.912 -3.823 0.286
H -0.994 0.867 -2.925
H 1.055 1.831 0.211
C 0.249 1.113 0.102
C 0.529 -0.138 0.500
H -1.083 4.046 -0.091
C -1.279 3.462 -0.992

Structure: C[Si](C)(C)/C=C(\O)CCCO